Geometry (calculated, gas phase, Å, at the energy minimum):

51
C14H30NO5P
C -1.28 0.33 -2.05
C -1.69 3.31 -0.37
H 2.21 -1.36 3.77
H -3.03 -0.04 -0.79
H -1.19 -1.47 2.32
O 1.29 -0.48 -1.79
H 0.30 -0.49 2.28
H -1.66 1.27 2.17
H -2.36 5.15 0.10
H 2.45 -4.38 1.22
H 3.17 -2.17 2.52
C 0.50 -2.44 1.38
C 1.10 0.92 -1.52
O -1.53 2.90 0.99
C -1.70 1.50 1.10
H 0.34 1.07 0.93
H 0.43 -5.97 2.37
C -0.32 -1.20 1.72
H 2.25 0.69 0.30
N -1.64 4.73 -0.47
H 1.23 1.47 -2.46
H -0.97 -0.70 -1.91
H 0.32 3.22 -0.95
H -0.03 0.59 -3.83
H -2.68 2.99 -0.70
C -2.78 0.37 -1.77
O 1.61 -2.09 0.58
H 2.02 2.38 -0.18
H -1.43 1.66 -3.78
H -0.74 5.07 -0.13
H -0.79 2.95 -2.27
H -0.15 -3.15 0.86
C -0.60 2.69 -1.23
H -3.20 1.37 -1.85
H -1.64 -0.04 -4.13
H 1.27 -1.61 -0.20
H 2.19 -0.60 -2.09
C 1.90 -4.74 2.10
C -0.57 0.78 0.39
H -2.68 1.20 0.72
H 2.62 -5.17 2.80
H -3.29 -0.25 -2.51
O 0.98 -5.71 1.63
C 2.52 -2.33 3.37
C -1.07 0.66 -3.53
P 1.04 -3.32 2.92
O -0.72 -0.63 0.49
C 2.18 1.37 -0.55
C -0.38 1.17 -1.09
H 3.15 1.36 -1.06
H 3.06 -2.84 4.16
SMILES: CC(C)[C@@]1([C@@H](C)O)C[C@H](N)OC[C@H]1OC[C@@H](O)[P@](C)CO

21
C8H8N2O3
O -2.98 -0.94 0.98
H -1.19 0.08 -2.55
H -1.93 -1.39 -0.62
O 2.99 -0.76 -1.04
N -2.10 -0.56 -0.06
H -3.78 -0.45 0.78
C 1.44 0.39 0.24
H -1.82 0.77 2.18
C -0.89 -0.04 0.45
H -0.47 -1.36 -3.46
C 0.26 1.27 2.11
O 3.49 1.24 -0.38
C -0.90 0.68 1.64
C 0.30 -1.02 -1.53
H 2.36 1.61 1.73
H 0.24 1.83 3.03
C 1.45 1.14 1.40
N 2.73 0.28 -0.45
C 0.30 -0.23 -0.28
C -0.50 -0.75 -2.57
H 1.01 -1.83 -1.60
SMILES: C=Cc1c(NO)cccc1[N+](=O)[O-]

35
C13H18F3N
H 2.68 -0.25 -0.77
C -1.55 1.08 3.16
C -2.11 1.22 4.54
H 1.68 -2.80 0.25
F -2.69 0.09 4.97
C 0.79 -0.98 -2.59
H 0.96 2.25 1.22
C 1.51 0.14 -3.34
H 1.75 -0.45 0.71
C 0.60 -0.67 -1.09
C -0.54 -1.29 -3.26
C -1.69 0.16 0.95
H 3.23 -2.34 0.11
H -1.22 -0.43 -3.25
H -1.05 -2.12 -2.77
H -2.19 -0.48 0.23
H 0.76 1.48 -1.01
N 2.32 -2.25 -0.31
C -2.19 0.26 2.24
F -3.06 2.17 4.60
H 2.46 0.40 -2.87
C 1.89 -0.85 -0.30
C -0.00 0.72 -0.83
H 1.41 -1.87 -2.63
C -0.42 1.80 2.80
C 0.07 1.69 1.50
H 0.90 1.04 -3.39
H -0.81 0.90 -1.55
H -0.39 -1.57 -4.31
H 0.08 2.43 3.52
H 1.72 -0.17 -4.36
C -0.55 0.87 0.56
F -1.18 1.55 5.44
H -0.11 -1.42 -0.70
H -3.07 -0.29 2.53
SMILES: CC(C)[C@@H](CN)Cc1ccc(C(F)(F)F)cc1

22
C10H10O2
C -0.52 -0.74 -1.72
C 2.91 1.43 2.98
C -1.02 -0.32 -0.49
H 3.26 2.44 2.77
H 2.61 2.03 0.25
H -2.67 -0.28 0.85
C -2.67 -1.73 -2.23
H -4.16 -1.54 -0.69
O -0.25 0.35 0.42
H 1.46 -0.05 2.27
H 0.51 -0.55 -1.99
C 1.87 1.35 0.65
C -3.14 -1.32 -0.98
H -0.97 -1.77 -3.54
H -3.31 -2.28 -2.90
O 3.53 0.41 2.20
H 2.76 1.18 4.02
C 2.15 0.72 1.95
C -1.36 -1.44 -2.59
C 0.77 1.13 -0.06
H 0.58 1.59 -1.03
C -2.32 -0.61 -0.12
SMILES: C(=C/[C@@H]1CO1)/Oc1ccccc1

19
C6H8ClFN2S
S -0.65 -0.10 3.71
C -0.53 -1.70 -1.72
H -0.20 -2.52 -2.35
N -0.03 0.69 -0.10
H 0.02 1.59 -1.97
C 1.28 0.55 1.71
H -0.40 1.08 4.30
H 0.96 -0.47 -2.39
H -1.91 0.29 0.85
Cl 2.66 0.59 2.71
C -0.42 0.71 -1.51
H -0.19 -1.90 -0.69
F 2.23 1.02 -0.49
C 1.25 0.76 0.36
N -0.04 -0.45 -2.27
H -1.50 0.81 -1.52
H -1.62 -1.69 -1.71
C -0.84 0.41 0.98
C -0.07 0.33 2.11
SMILES: CNCn1cc(S)c(Cl)c1F

29
C8H14N4OS2
H -2.23 0.88 -0.22
H 0.28 -3.21 2.77
C -0.69 -0.75 1.68
H -0.81 1.47 -2.16
O -0.32 -0.37 -1.36
C -1.27 1.39 -0.09
S -0.63 1.06 1.57
C -0.36 1.04 -1.25
C 1.03 1.64 -1.08
H -1.03 -0.65 3.79
C -0.58 -2.67 3.17
C -0.35 -1.16 3.11
N 1.94 0.36 -2.96
H 1.55 1.13 -0.28
N 1.79 1.51 -2.31
H -2.84 -0.74 1.84
H 0.98 2.70 -0.87
C 2.69 0.74 -3.99
H -0.77 -3.01 4.18
H 0.67 -0.90 3.37
C -2.06 -1.34 1.38
N 2.98 2.05 -3.96
H 3.02 0.07 -4.76
H 0.33 -0.59 -2.04
N 2.40 2.53 -2.89
H -2.24 -1.44 0.31
H 0.04 -1.17 0.99
S -2.04 -3.01 2.13
H -1.47 2.46 -0.09
SMILES: O[C@@H](CS[C@H]1CCSC1)Cn1ncnn1